Torsional profiles (computed, isolated molecules, the rest relaxed at each angle, atoms numbered as in the SMILES, hydrogens last, from a machine-learned potential, ±0.1 kcal/mol)

**Cc1ccc(CCBr)cc1**

C4-C5-C6-C7 angle (degrees): relative energy (kcal/mol)
-150: 1.6
-120: 0.5
-90: 0.0
-60: 0.5
-30: 1.7
0: 1.8
30: 1.7
60: 0.5
90: 0.0
120: 0.5
150: 1.6
180: 1.8

**O[C@H]1C=C[C@@H]([SiH3])C=C1**

H9-O1-C2-C3 angle (degrees): relative energy (kcal/mol)
-150: 2.6
-120: 2.2
-90: 0.7
-60: 0.0
-30: 1.0
0: 2.3
30: 2.5
60: 2.2
90: 2.5
120: 2.8
150: 2.4
180: 2.2

**C=C(O)CC#N**

C1-C2-C4-C5 angle (degrees): relative energy (kcal/mol)
-150: 2.5
-120: 1.2
-90: 1.9
-60: 2.8
-30: 1.1
0: 0.0
30: 1.1
60: 2.8
90: 1.9
120: 1.2
150: 2.5
180: 4.1

**O=C/C=C/c1ccncc1**

C3-C4-C5-C6 angle (degrees): relative energy (kcal/mol)
-150: 0.5
-120: 2.5
-90: 4.0
-60: 2.5
-30: 0.5
0: 0.0
30: 0.5
60: 2.5
90: 4.0
120: 2.5
150: 0.5
180: 0.0